A distorted molecule, calculated positions (Å) and forces (eV/Å, ±0.009). Atoms in the order of the SMILES, hydrogens last

## CP(C)CC(N)=O

Energy above the relaxed shape: 0.225 eV

| atom | x (Å) | y (Å) | z (Å) | Fx (eV/Å) | Fy (eV/Å) | Fz (eV/Å) |
| --- | --- | --- | --- | --- | --- | --- |
| C1 | -2.286 | -0.356 | -0.550 | 1.698 | -0.151 | 0.653 |
| P2 | -0.604 | 0.430 | -0.635 | -0.178 | -0.143 | -1.332 |
| C3 | 0.359 | -0.894 | -1.534 | -0.123 | 1.005 | 0.929 |
| C4 | -0.006 | 0.073 | 1.016 | -0.871 | -0.676 | 2.364 |
| C5 | 1.433 | 0.387 | 1.250 | 0.894 | 1.378 | -0.586 |
| N6 | 1.752 | 1.729 | 1.009 | 1.488 | -1.747 | 1.045 |
| O7 | 2.265 | -0.424 | 1.604 | -0.286 | 0.190 | -0.014 |
| H8 | -2.909 | 0.254 | 0.061 | -0.528 | 0.344 | 0.574 |
| H9 | -2.690 | -0.382 | -1.522 | -0.503 | -0.116 | -1.194 |
| H10 | -2.181 | -1.361 | -0.147 | -0.242 | -0.067 | 0.046 |
| H11 | 0.187 | -1.853 | -1.089 | 0.033 | -0.581 | 0.367 |
| H12 | 1.418 | -0.636 | -1.498 | -0.086 | -0.107 | -0.020 |
| H13 | 0.031 | -0.928 | -2.539 | -0.222 | 0.028 | -1.122 |
| H14 | -0.598 | 0.693 | 1.753 | 0.462 | -0.560 | -0.733 |
| H15 | -0.141 | -0.992 | 1.313 | -0.019 | 0.636 | -0.291 |
| H16 | 1.156 | 2.301 | 0.491 | -1.016 | 0.709 | -0.782 |
| H17 | 2.745 | 1.945 | 0.963 | -0.500 | -0.139 | 0.096 |